## Conformers (calculated, isolated molecules, atoms numbered as in the SMILES, hydrogens last, machine-learned potential, ±0.4 kJ/mol)

### COC(=O)C[C@](C)(c1ncc[nH]1)[C@H]1CO1

conformer,shape,ΔE (kJ/mol)
1,C1-O2-C3-O4 -3°; O2-C3-C5-C6 -147°; C3-C5-C6-C7 175°; C5-C6-C8-N9 10°; C5-C6-C13-C14 100°; hydrogen bond N12-H···O15 2.16 Å,0.0
2,C1-O2-C3-O4 6°; O2-C3-C5-C6 117°; C3-C5-C6-C7 -167°; C5-C6-C8-N9 148°; C5-C6-C13-C14 -33°; hydrogen bond N12-H···O4 1.84 Å,1.9
3,C1-O2-C3-O4 -1°; O2-C3-C5-C6 170°; C3-C5-C6-C7 -58°; C5-C6-C8-N9 14°; C5-C6-C13-C14 92°; hydrogen bond N12-H···O15 2.12 Å,3.9
4,C1-O2-C3-O4 0°; O2-C3-C5-C6 108°; C3-C5-C6-C7 -52°; C5-C6-C8-N9 11°; C5-C6-C13-C14 95°; hydrogen bond N12-H···O15 2.15 Å,4.4
5,C1-O2-C3-O4 2°; O2-C3-C5-C6 -163°; C3-C5-C6-C7 54°; C5-C6-C8-N9 -123°; C5-C6-C13-C14 -139°; hydrogen bond N12-H···O4 1.94 Å,5.1

### COC(=O)C[C@](C)(c1ncc[nH]1)[C@@H]1CO1

conformer,shape,ΔE (kJ/mol)
1,C1-O2-C3-O4 7°; O2-C3-C5-C6 94°; C3-C5-C6-C7 -164°; C5-C6-C8-N9 152°; C5-C6-C13-C14 146°; hydrogen bond N12-H···O4 1.90 Å,0.0
2,C1-O2-C3-O4 -1°; O2-C3-C5-C6 170°; C3-C5-C6-C7 -62°; C5-C6-C8-N9 22°; C5-C6-C13-C14 -109°; hydrogen bond N12-H···O15 2.10 Å,7.2
3,C1-O2-C3-O4 6°; O2-C3-C5-C6 92°; C3-C5-C6-C7 67°; C5-C6-C8-N9 103°; C5-C6-C13-C14 147°; hydrogen bond N12-H···O15 2.15 Å,7.3
4,C1-O2-C3-O4 -1°; O2-C3-C5-C6 163°; C3-C5-C6-C7 -56°; C5-C6-C8-N9 103°; C5-C6-C13-C14 144°; hydrogen bond N12-H···O15 2.10 Å,8.8
5,C1-O2-C3-O4 -1°; O2-C3-C5-C6 -100°; C3-C5-C6-C7 -67°; C5-C6-C8-N9 19°; C5-C6-C13-C14 -105°; hydrogen bond N12-H···O15 2.20 Å,9.8

### NC[C@]12C[C@H](C=O)[C@H]1CO[C@@]1(NN)CCC[C@H](O)[C@H]21

conformer,shape,ΔE (kJ/mol)
1,H20-N1-C2-C3 56°; N1-C2-C3-C4 -64°; C4-C5-C6-O7 -106°; O10-C11-N12-N13 65°; C11-N12-N13-H32 40°; C2 on C3 axial; C4 on C3 axial; C5 on C8 axial; N12 on C11 axial; C14 on C11 equatorial; C17 on C19 equatorial; O10 on C11 equatorial; N12 on C11 axial; O18 on C17 axial; C3 on C19 equatorial; hydrogen bond N12-H···O18 2.10 Å; hydrogen bond O18-H···N1 1.82 Å,0.0
2,H20-N1-C2-C3 -71°; N1-C2-C3-C4 -58°; C4-C5-C6-O7 -109°; O10-C11-N12-N13 58°; C11-N12-N13-H32 165°; C2 on C3 axial; C4 on C3 axial; C5 on C8 axial; N12 on C11 axial; C14 on C11 equatorial; C17 on C19 equatorial; O10 on C11 equatorial; N12 on C11 axial; O18 on C17 axial; C3 on C19 equatorial; hydrogen bond N1-H···O18 2.10 Å,15.0
3,H20-N1-C2-C3 89°; N1-C2-C3-C4 168°; C4-C5-C6-O7 138°; O10-C11-N12-N13 54°; C11-N12-N13-H32 162°; hydrogen bond N1-H···O18 2.15 Å; hydrogen bond N12-H···N1 2.05 Å,24.5
4,H20-N1-C2-C3 -66°; N1-C2-C3-C4 -53°; C4-C5-C6-O7 -110°; O10-C11-N12-N13 170°; C11-N12-N13-H32 -85°; hydrogen bond N1-H···O18 2.04 Å,28.3

### NC[C@]12C[C@H](C=O)[C@H]1CO[C@@]1(NN)CCC[C@H](O)[C@@H]21

conformer,shape,ΔE (kJ/mol)
1,H20-N1-C2-C3 70°; N1-C2-C3-C4 -55°; C4-C5-C6-O7 1°; O10-C11-N12-N13 68°; C11-N12-N13-H32 -77°; hydrogen bond O18-H···N1 1.79 Å,0.0
2,H20-N1-C2-C3 166°; N1-C2-C3-C4 56°; C4-C5-C6-O7 26°; O10-C11-N12-N13 48°; C11-N12-N13-H32 -27°,10.1
3,H20-N1-C2-C3 90°; N1-C2-C3-C4 -69°; C4-C5-C6-O7 -113°; O10-C11-N12-N13 56°; C11-N12-N13-H32 34°; hydrogen bond O18-H···N1 2.17 Å,11.3
4,H20-N1-C2-C3 64°; N1-C2-C3-C4 -62°; C4-C5-C6-O7 -105°; O10-C11-N12-N13 -62°; C11-N12-N13-H32 91°; hydrogen bond O18-H···N1 1.80 Å,13.0
5,H20-N1-C2-C3 154°; N1-C2-C3-C4 48°; C4-C5-C6-O7 138°; O10-C11-N12-N13 63°; C11-N12-N13-H32 34°,19.0

### NC[C@]12C[C@H](C=O)[C@@H]1CO[C@]1(NN)CCC[C@H](O)[C@@H]21

conformer,shape,ΔE (kJ/mol)
1,H20-N1-C2-C3 -160°; N1-C2-C3-C4 -73°; C4-C5-C6-O7 21°; O10-C11-N12-N13 -65°; C11-N12-N13-H32 80°; hydrogen bond O18-H···N1 2.16 Å,0.0
2,H20-N1-C2-C3 -160°; N1-C2-C3-C4 -76°; C4-C5-C6-O7 -128°; O10-C11-N12-N13 -63°; C11-N12-N13-H32 -35°; hydrogen bond O18-H···N1 2.14 Å,0.7

### O=C(C[C@H]1CCCN1B(O)O)c1ccc2ccccc2c1

conformer,shape,ΔE (kJ/mol)
1,O1-C2-C3-C4 -98°; C2-C3-C4-C5 70°; C7-N8-B9-O10 2°; N8-B9-O10-H31 -1°; N8-B9-O11-H32 180°,0.0
2,O1-C2-C3-C4 -102°; C2-C3-C4-C5 64°; C7-N8-B9-O10 -171°; N8-B9-O10-H31 -180°; N8-B9-O11-H32 3°,3.0
3,O1-C2-C3-C4 92°; C2-C3-C4-C5 -50°; C7-N8-B9-O10 0°; N8-B9-O10-H31 175°; N8-B9-O11-H32 173°,9.8
4,O1-C2-C3-C4 2°; C2-C3-C4-C5 73°; C7-N8-B9-O10 -178°; N8-B9-O10-H31 178°; N8-B9-O11-H32 178°,11.1
5,O1-C2-C3-C4 0°; C2-C3-C4-C5 73°; C7-N8-B9-O10 2°; N8-B9-O10-H31 177°; N8-B9-O11-H32 176°,13.5